**Geometry (calculated, isolated molecules, Å, at the energy minimum)**

10
C4H4O2
O -1.059 1.651 -0.850
C 0.335 -1.878 1.451
H 0.105 -0.623 -1.496
C -0.169 -0.190 -0.534
O -1.550 0.263 -0.574
C 0.099 -1.115 0.550
H 0.414 1.558 0.643
H 1.036 1.628 -1.046
H 0.537 -2.553 2.246
C 0.252 1.259 -0.391

Structure: C#C[C@@H]1COO1

15
C5H8O2
C -0.395 0.366 -0.438
H 2.152 -0.410 -1.065
H -0.676 2.534 -0.054
H 0.162 -0.834 1.236
C 0.373 -0.749 0.166
O 0.119 -2.028 -0.482
H 2.564 -0.801 0.640
C -1.794 0.617 0.054
H -2.171 -0.040 0.823
C 1.839 -0.931 -0.159
O 1.586 -2.327 -0.426
H -0.203 0.540 -1.487
C -0.695 1.567 0.421
H -0.336 1.553 1.440
H -2.525 0.941 -0.669

Structure: C1CC1[C@@H]1COO1

8
C2H4O2
C 0.598 0.113 -0.477
O -0.426 -1.165 0.786
O 0.981 -1.055 0.288
H -1.616 0.262 -0.201
C -0.673 0.187 0.333
H 0.447 -0.144 -1.525
H -0.636 0.887 1.166
H 1.324 0.914 -0.370

Structure: C1COO1